Distorted molecules: computed positions (Å), displacements from the relaxed shape (Å), forces (eV/Å, ±0.009) and work on the way back, half of force times distance (eV); atoms in the order of the SMILES, hydrogens last

**C=C[C@H](NC(C)=O)OC(=O)COC(F)(F)F**

atom x y z dx dy dz Fx Fy Fz work
C1 -2.716 -0.027 0.914 0.009 -0.018 -0.004 -0.910 0.127 0.097 0.005
C2 -1.801 0.790 1.364 0.009 -0.040 -0.028 0.614 2.207 1.984 0.069
C3 -0.321 0.787 1.088 0.032 0.012 0.029 -1.212 -1.087 -0.679 0.036
N4 0.071 1.968 0.431 0.011 -0.010 0.019 -0.422 1.481 -1.453 0.024
C5 1.407 2.268 0.248 0.005 0.029 -0.022 0.981 -3.324 1.836 0.066
C6 1.744 3.406 -0.595 -0.004 -0.021 -0.006 0.255 1.638 -0.016 0.018
O7 2.261 1.523 0.782 0.019 -0.030 -0.031 -1.346 1.660 -0.996 0.022
O8 -0.094 -0.355 0.189 -0.033 -0.030 0.021 0.620 0.577 -0.437 0.023
C9 0.535 -1.396 0.702 0.012 -0.009 -0.027 -1.012 0.609 4.231 0.066
O10 0.652 -1.583 1.926 -0.017 -0.009 0.020 0.147 0.204 -2.601 0.028
C11 1.071 -2.340 -0.265 -0.009 0.016 0.030 0.864 -1.249 -1.467 0.036
O12 0.529 -2.229 -1.585 -0.019 -0.030 0.022 1.285 1.219 -0.485 0.036
C13 -0.529 -2.949 -1.883 0.013 -0.015 -0.022 -0.712 -0.056 1.423 0.020
F14 -0.249 -4.256 -1.853 0.030 -0.011 0.029 -0.295 -0.090 -0.495 0.011
F15 -1.027 -2.582 -3.037 -0.011 0.004 0.002 0.324 -0.321 -0.407 0.003
F16 -1.498 -2.751 -0.962 0.006 0.009 -0.018 -0.261 -0.306 0.043 0.003
H17 -2.465 -0.780 0.237 -0.002 0.027 -0.002 0.185 -1.138 -0.892 0.015
H18 -3.748 0.090 1.216 0.013 0.001 0.007 0.072 -0.046 -0.021 0.000
H19 -2.110 1.579 2.095 -0.027 -0.045 0.019 0.356 -0.628 -0.698 -0.003
H20 0.266 0.635 1.977 0.012 -0.002 0.025 0.230 -0.075 0.236 -0.004
H21 -0.585 2.403 -0.251 0.003 -0.013 -0.031 0.675 -0.683 1.040 0.011
H22 2.425 4.062 -0.039 -0.030 0.015 0.007 0.026 -0.284 -0.188 0.003
H23 0.896 4.022 -0.859 0.017 0.003 0.006 -0.339 -0.008 -0.074 0.003
H24 2.227 3.094 -1.503 -0.012 0.027 -0.013 0.290 -0.260 -0.263 0.004
H25 2.151 -2.136 -0.346 0.006 0.015 0.032 -0.456 -0.107 -0.123 0.004
H26 0.942 -3.363 0.062 -0.002 0.007 -0.012 0.041 -0.059 0.401 0.003

Sum of the work: 0.500 eV. Energy above the relaxed shape: 0.498 eV

**N#C[C@H]1C(=O)NC(=O)[C@@H]1O**

atom x y z dx dy dz Fx Fy Fz work
N1 -0.529 -2.560 2.052 0.000 0.000 0.000 0.029 0.030 -0.047 0.000
C2 -0.139 -1.621 1.503 0.000 0.000 0.000 -0.083 0.005 0.132 0.000
C3 0.311 -0.431 0.794 0.000 0.000 0.000 -0.094 -0.447 1.109 0.000
C4 1.221 -0.772 -0.399 0.000 0.000 0.000 -0.559 -1.789 4.509 0.000
O5 2.107 -1.574 -0.432 0.000 0.000 0.000 0.206 0.180 -0.695 0.000
N6 0.740 0.061 -1.259 -0.104 -0.012 0.173 7.145 0.332 -12.009 1.412
C7 -0.233 0.882 -1.142 0.000 0.000 0.000 -3.883 1.641 3.083 0.000
O8 -0.656 1.790 -1.806 0.000 0.000 0.000 0.449 -0.055 -0.589 0.000
C9 -0.807 0.423 0.194 0.000 0.000 0.000 -0.830 0.391 0.555 0.000
O10 -1.116 1.504 1.023 0.000 0.000 0.000 -0.051 0.013 0.162 0.000
H11 0.895 0.194 1.472 0.000 0.000 0.000 -0.028 0.011 0.047 0.000
H12 1.364 0.129 -2.294 0.000 0.000 0.000 -2.269 -0.276 3.707 0.000
H13 -1.685 -0.196 -0.018 0.000 0.000 0.000 -0.033 -0.039 0.050 0.000
H14 -1.573 2.160 0.485 0.000 0.000 0.000 -0.001 0.002 -0.015 0.000

Sum of the work: 1.412 eV. Energy above the relaxed shape: 1.527 eV

**CS[C@H]1CC[C@@H](C(C)=O)C1=O**

atom x y z dx dy dz Fx Fy Fz work
C1 1.876 1.682 1.826 -0.015 0.014 -0.002 -0.659 -0.544 -0.261 -0.001
S2 2.092 0.777 0.241 -0.024 -0.005 -0.037 0.348 0.041 0.812 0.019
C3 0.625 1.331 -0.632 -0.017 -0.018 -0.007 0.083 1.542 0.234 0.015
C4 0.643 0.765 -2.022 0.001 0.035 -0.005 0.134 -1.860 0.454 0.034
C5 0.179 -0.707 -1.787 0.001 0.010 0.001 -0.400 0.140 -0.091 0.000
C6 -0.841 -0.627 -0.651 0.001 0.004 0.006 -1.092 0.260 -0.543 0.002
C7 -0.849 -1.821 0.268 0.005 0.008 -0.022 0.482 -0.795 0.854 0.011
C8 -1.957 -1.859 1.298 0.014 0.011 0.004 0.347 -0.835 -0.777 0.004
O9 0.012 -2.689 0.221 0.022 0.002 0.006 -0.722 0.738 -0.173 0.008
C10 -0.537 0.693 0.092 -0.007 0.005 0.023 0.134 -0.063 -0.797 0.010
O11 -1.126 1.170 1.026 0.001 0.036 0.006 -0.181 -0.089 0.287 0.001
H12 1.907 2.759 1.624 -0.020 0.016 -0.040 -0.078 -0.325 0.225 0.006
H13 2.717 1.370 2.444 -0.001 -0.003 -0.025 -0.038 0.138 -0.015 0.000
H14 0.918 1.366 2.314 -0.032 -0.030 0.016 0.883 0.463 -0.465 0.025
H15 0.600 2.436 -0.600 0.017 0.001 -0.009 -0.152 -0.514 0.079 0.002
H16 1.619 0.803 -2.488 0.003 0.014 0.012 0.190 0.113 -0.094 -0.001
H17 -0.068 1.241 -2.645 0.008 -0.029 -0.008 -0.682 0.717 -0.595 0.011
H18 -0.272 -1.189 -2.654 -0.033 -0.025 0.033 0.128 0.241 -0.108 0.007
H19 0.981 -1.354 -1.459 -0.027 -0.014 0.001 0.334 0.011 0.075 0.005
H20 -1.902 -0.486 -1.047 -0.041 0.019 -0.014 1.188 -0.155 0.475 0.029
H21 -2.891 -1.950 0.776 0.029 0.035 0.009 -0.594 -0.152 -0.406 0.013
H22 -1.846 -2.726 1.939 -0.019 -0.022 -0.033 0.143 0.115 0.170 0.005
H23 -2.038 -0.937 1.816 -0.019 -0.012 -0.018 0.204 0.810 0.663 0.013

Sum of the work: 0.217 eV. Energy above the relaxed shape: 0.218 eV

**C/N=C/C=C/C#N**

atom x y z dx dy dz Fx Fy Fz work
C1 0.204 0.529 -2.647 0.055 -0.003 -0.024 -4.939 0.001 0.301 0.139
N2 -0.421 0.668 -1.235 -0.045 -0.054 0.052 -2.070 4.996 -8.118 0.299
C3 0.126 0.011 -0.439 0.020 0.021 -0.074 2.928 -5.302 8.039 0.324
C4 -0.354 0.068 0.999 0.020 -0.054 -0.004 -2.497 3.568 -1.731 0.118
C5 0.074 -0.631 2.002 -0.042 0.005 0.006 3.118 -2.443 1.634 0.067
C6 -0.280 -0.503 3.371 0.066 0.017 0.030 -2.881 0.505 4.936 0.017
N7 -0.719 -0.443 4.504 -0.009 0.000 0.065 2.152 -0.242 -4.866 0.168
H8 -0.768 0.190 -3.255 -0.095 -0.078 0.031 2.295 1.060 0.763 0.139
H9 0.870 -0.290 -2.705 -0.052 -0.048 -0.026 1.119 -0.553 0.081 0.017
H10 0.569 1.502 -2.976 0.011 0.026 0.001 -0.019 -0.331 -0.012 0.004
H11 0.911 -0.727 -0.625 0.027 0.029 -0.069 0.309 0.048 -0.049 -0.007
H12 -1.145 0.911 1.224 0.000 0.054 0.039 1.494 -1.828 -0.718 0.063
H13 0.941 -1.339 1.896 0.054 0.032 0.085 -1.008 0.522 -0.258 0.030

Sum of the work: 1.378 eV. Energy above the relaxed shape: 1.395 eV

**COCc1ncccc1C(F)F**

atom x y z dx dy dz Fx Fy Fz work
C1 0.965 -2.359 2.015 0.000 0.000 0.000 -0.009 -0.006 0.036 0.000
O2 0.252 -1.303 1.410 0.000 0.000 0.000 0.000 0.010 -0.007 0.000
C3 1.133 -0.356 0.842 0.000 0.000 0.000 -0.012 -0.050 -0.028 0.000
C4 0.338 0.674 0.090 0.000 0.000 0.000 0.194 -0.674 0.210 0.000
N5 0.647 1.942 0.364 0.000 0.000 0.000 0.370 -2.017 0.378 0.000
C6 -0.041 2.807 -0.306 -0.029 -0.102 -0.024 1.965 6.588 1.730 0.385
C7 -1.009 2.662 -1.211 0.000 0.000 0.000 -1.623 -1.361 -1.490 0.000
C8 -1.329 1.343 -1.498 0.000 0.000 0.000 -0.366 -0.210 -0.346 0.000
C9 -0.645 0.326 -0.849 0.000 0.000 0.000 0.024 -0.012 0.014 0.000
C10 -0.952 -1.113 -1.161 0.000 0.000 0.000 0.006 -0.014 0.005 0.000
F11 -1.836 -1.193 -2.191 0.000 0.000 0.000 0.003 0.004 0.004 0.000
F12 0.181 -1.753 -1.570 0.000 0.000 0.000 -0.003 0.003 0.006 0.000
H13 0.236 -3.037 2.448 0.000 0.000 0.000 0.002 0.004 -0.004 0.000
H14 1.622 -1.985 2.806 0.000 0.000 0.000 -0.003 -0.002 -0.002 0.000
H15 1.568 -2.896 1.278 0.000 0.000 0.000 0.014 -0.009 -0.020 0.000
H16 1.707 0.159 1.615 0.000 0.000 0.000 -0.003 -0.003 0.007 0.000
H17 1.831 -0.859 0.162 0.000 0.000 0.000 0.004 0.006 0.007 0.000
H18 0.272 3.922 -0.030 0.000 0.000 0.000 -0.737 -2.240 -0.661 0.000
H19 -1.519 3.480 -1.698 0.000 0.000 0.000 0.170 0.054 0.153 0.000
H20 -2.093 1.101 -2.222 0.000 0.000 0.000 0.004 -0.067 0.008 0.000
H21 -1.358 -1.664 -0.319 0.000 0.000 0.000 0.001 -0.004 0.003 0.000

Sum of the work: 0.385 eV. Energy above the relaxed shape: 0.400 eV

**C=C/C=C(\C)[N+](=O)[O-]**

atom x y z dx dy dz Fx Fy Fz work
C1 0.075 0.365 -2.794 0.000 0.000 0.000 -0.010 0.033 -0.044 0.000
C2 0.204 -0.172 -1.574 0.000 0.000 0.000 0.000 -0.050 0.105 0.000
C3 -0.194 0.545 -0.380 0.000 0.000 0.000 0.010 0.058 -0.240 0.000
C4 -0.103 0.076 0.872 0.000 0.000 0.000 -0.301 0.671 0.266 0.000
C5 0.404 -1.239 1.347 0.000 0.000 0.000 -0.018 0.039 0.098 0.000
N6 -0.564 0.974 1.946 0.000 0.000 0.000 -1.555 3.764 -0.554 0.000
O7 -1.094 2.296 1.602 -0.088 0.220 -0.057 2.244 -5.595 1.518 0.757
O8 -0.471 0.541 3.089 0.000 0.000 0.000 -0.344 1.049 -1.217 0.000
H9 -0.332 1.358 -2.925 0.000 0.000 0.000 0.002 -0.002 0.006 0.000
H10 0.372 -0.176 -3.680 0.000 0.000 0.000 0.000 0.001 0.014 0.000
H11 0.613 -1.168 -1.471 0.000 0.000 0.000 0.000 0.006 -0.014 0.000
H12 -0.595 1.541 -0.507 0.000 0.000 0.000 -0.024 0.026 0.070 0.000
H13 -0.371 -1.776 1.891 0.000 0.000 0.000 -0.009 -0.013 0.001 0.000
H14 1.243 -1.106 2.027 0.000 0.000 0.000 0.012 -0.003 0.002 0.000
H15 0.725 -1.841 0.503 0.000 0.000 0.000 -0.009 0.017 -0.011 0.000

Sum of the work: 0.757 eV. Energy above the relaxed shape: 1.032 eV